Geometry (computed, gas phase, Å, at the energy minimum)

18
C6H7BClNO2
H 2.4101 -1.0529 -0.5296
H -1.9286 -1.5605 -1.4753
N 0.7110 -1.2562 -1.6065
O 2.2851 1.5732 1.2205
C -0.1729 -0.5880 -0.7132
H 1.1977 -0.6033 -2.2065
H 0.2185 -1.9145 -2.1920
C -2.4091 -0.2277 0.1288
H -3.4682 -0.4370 0.1022
H 3.2369 1.5794 1.3403
O 2.8274 -0.3281 -0.0457
C 0.3476 0.3120 0.2304
Cl -2.9872 1.5094 2.1143
H -0.1661 1.6707 1.8103
C -1.5385 -0.8590 -0.7490
B 1.8877 0.5200 0.4537
C -1.9049 0.6969 1.0323
C -0.5465 0.9657 1.0851
SMILES: Nc1ccc(Cl)cc1B(O)O